Computed dissociation curves of OCCN1CC1 and COC=O, C···O (isolated molecules, molecules kept rigid in the shapes that they have in contact, zero with the same shapes far apart, ±0.4 kJ/mol):

{"distance_angstrom": 2.96, "energy_kj_per_mol": -8.2}
{"distance_angstrom": 3.16, "energy_kj_per_mol": -15.5}
{"distance_angstrom": 3.36, "energy_kj_per_mol": -17.2}
{"distance_angstrom": 3.56, "energy_kj_per_mol": -16.2}
{"distance_angstrom": 3.76, "energy_kj_per_mol": -14.3}
{"distance_angstrom": 4.06, "energy_kj_per_mol": -11.1}
{"distance_angstrom": 4.36, "energy_kj_per_mol": -8.4}
{"distance_angstrom": 4.86, "energy_kj_per_mol": -5.3}
{"distance_angstrom": 5.36, "energy_kj_per_mol": -3.4}
{"distance_angstrom": 6.36, "energy_kj_per_mol": -1.7}
{"distance_angstrom": 7.36, "energy_kj_per_mol": -1.0}
{"distance_angstrom": 9.36, "energy_kj_per_mol": -0.4}